# Bond dissociation enthalpy by substituent (calculated, isolated molecules, 298.15 K, ±2 kJ/mol)

| substituent | molecule | product | bond dissociation enthalpy (kJ/mol) |
| --- | --- | --- | --- |
| hydroxymethyl | CC(CO)CCS(C)(=O)=O | CC(CO)C[CH]S(C)(=O)=O + [H] | 409 |
| methylthio | CSC(C)CCS(C)(=O)=O | CSC(C)C[CH]S(C)(=O)=O + [H] | 414 |
| amino | CC(N)CCS(C)(=O)=O | CC(N)C[CH]S(C)(=O)=O + [H] | 415 |
| acetoxy | CC(=O)OC(C)CCS(C)(=O)=O | CC(=O)OC(C)C[CH]S(C)(=O)=O + [H] | 416 |
| vinyl | C=CC(C)CCS(C)(=O)=O | C=CC(C)C[CH]S(C)(=O)=O + [H] | 419 |

| substituent | molecule | product | bond dissociation enthalpy (kJ/mol) |
| --- | --- | --- | --- |
| amino | N=C(CC(=O)O)OCN | N=[C]OCN + [CH2]C(=O)O | 370 |
| 2-oxopropyl | CC(=O)CCOC(=N)CC(=O)O | CC(=O)CCO[C]=N + [CH2]C(=O)O | 373 |
| H | COC(=N)CC(=O)O | CO[C]=N + [CH2]C(=O)O | 374 |
| 4-(trifluoromethyl)phenyl | N=C(CC(=O)O)OCc1ccc(C(F)(F)F)cc1 | N=[C]OCc1ccc(C(F)(F)F)cc1 + [CH2]C(=O)O | 375 |
| cyano | N#CCOC(=N)CC(=O)O | N#CCO[C]=N + [CH2]C(=O)O | 382 |

| substituent | molecule | product | bond dissociation enthalpy (kJ/mol) |
| --- | --- | --- | --- |
| ethyl | CCc1cccc(C(=O)NCOC)c1 | CCc1cccc(C(=O)[N]COC)c1 + [H] | 449 |
| phenyl | COCNC(=O)c1cccc(-c2ccccc2)c1 | COC[N]C(=O)c1cccc(-c2ccccc2)c1 + [H] | 449 |
| dimethylamino | COCNC(=O)c1cccc(N(C)C)c1 | COC[N]C(=O)c1cccc(N(C)C)c1 + [H] | 449 |
| bromo | COCNC(=O)c1cccc(Br)c1 | COC[N]C(=O)c1cccc(Br)c1 + [H] | 450 |
| acetamido | COCNC(=O)c1cccc(NC(C)=O)c1 | COC[N]C(=O)c1cccc(NC(C)=O)c1 + [H] | 451 |